Calculated proton affinities of O=[N+]([O-])c1nncnc1C=NO (isolated molecules, 298.15 K, ±2 kJ/mol)

ion formed	atom	proton affinity (kJ/mol)
O=[N+]([O-])c1n[nH+]cnc1C=NO	N	842
O=[N+]([O-])c1[nH+]ncnc1C=NO	N	811
O=[N+]([O-])c1nnc[nH+]c1C=NO	N	810
O=[N+]([O-])c1nncnc1C=[NH+]O	N	807